# Computed bond lengths and angles (isolated molecules, atoms numbered as in the SMILES, hydrogens last)

## NC(=O)CC(=O)OCCl

{"bond": "N1-C2", "length_angstrom": 1.349}
{"bond": "C2=O3", "length_angstrom": 1.215}
{"bond": "C2-C4", "length_angstrom": 1.524}
{"bond": "C4-C5", "length_angstrom": 1.502}
{"bond": "C5=O6", "length_angstrom": 1.203}
{"bond": "C5-O7", "length_angstrom": 1.355}
{"bond": "O7-C8", "length_angstrom": 1.408}
{"bond": "C8-Cl9", "length_angstrom": 1.773}
{"bond": "N1-H10", "length_angstrom": 1.003}
{"bond": "N1-H11", "length_angstrom": 1.006}
{"bond": "C4-H12", "length_angstrom": 1.086}
{"bond": "C4-H13", "length_angstrom": 1.093}
{"bond": "C8-H14", "length_angstrom": 1.083}
{"bond": "C8-H15", "length_angstrom": 1.081}

{"angle": "N1-C2-O3", "value_degrees": 123.8}
{"angle": "N1-C2-C4", "value_degrees": 116.9}
{"angle": "O3-C2-C4", "value_degrees": 119.2}
{"angle": "C2-C4-C5", "value_degrees": 118.5}
{"angle": "C4-C5-O6", "value_degrees": 127.2}
{"angle": "C4-C5-O7", "value_degrees": 109.9}
{"angle": "O6-C5-O7", "value_degrees": 122.9}
{"angle": "C5-O7-C8", "value_degrees": 115.6}
{"angle": "O7-C8-Cl9", "value_degrees": 111.0}

## NC(=O)CC(=O)OCO

{"bond": "N1-C2", "length_angstrom": 1.351}
{"bond": "C2=O3", "length_angstrom": 1.215}
{"bond": "C2-C4", "length_angstrom": 1.525}
{"bond": "C4-C5", "length_angstrom": 1.503}
{"bond": "C5=O6", "length_angstrom": 1.214}
{"bond": "C5-O7", "length_angstrom": 1.333}
{"bond": "O7-C8", "length_angstrom": 1.446}
{"bond": "C8-O9", "length_angstrom": 1.376}
{"bond": "N1-H10", "length_angstrom": 1.003}
{"bond": "N1-H11", "length_angstrom": 1.006}
{"bond": "C4-H12", "length_angstrom": 1.085}
{"bond": "C4-H13", "length_angstrom": 1.093}
{"bond": "C8-H14", "length_angstrom": 1.082}
{"bond": "C8-H15", "length_angstrom": 1.089}
{"bond": "O9-H16", "length_angstrom": 0.962}

{"angle": "N1-C2-O3", "value_degrees": 123.9}
{"angle": "N1-C2-C4", "value_degrees": 116.6}
{"angle": "O3-C2-C4", "value_degrees": 119.5}
{"angle": "C2-C4-C5", "value_degrees": 118.0}
{"angle": "C4-C5-O6", "value_degrees": 125.7}
{"angle": "C4-C5-O7", "value_degrees": 111.4}
{"angle": "O6-C5-O7", "value_degrees": 122.8}
{"angle": "C5-O7-C8", "value_degrees": 114.2}
{"angle": "O7-C8-O9", "value_degrees": 112.3}